Reaction enthalpies from bond strengths, computed (gas phase, 298.15 K, bond dissociation enthalpies in kcal/mol, machine-learned potential, ±0.5 kcal/mol)

CCc1csc(C(C)=O)n1 + OO (hydrogen peroxide) → CCO (ethanol) + CC(=O)c1nc(O)cs1; broken C-C in CCc1csc(C(C)=O)n1 106.2, O-O in OO (hydrogen peroxide) 50.1; formed C-O in CCO (ethanol) 93.9, C-O in CC(=O)c1nc(O)cs1 115.5; ΔH 156.3 - 209.4 = -53.1 kcal/mol